# Calculated bond dissociation enthalpy by substituent (isolated molecules, 298.15 K, ±3 kJ/mol)

substituent	molecule	product	bond dissociation enthalpy (kJ/mol)
4-nitrophenyl	CS(=O)CCCc1ccc([N+](=O)[O-])cc1	[CH2]CS(C)=O + [CH2]c1ccc([N+](=O)[O-])cc1	322
4-chlorophenyl	CS(=O)CCCc1ccc(Cl)cc1	[CH2]CS(C)=O + [CH2]c1ccc(Cl)cc1	322
4-(trifluoromethyl)phenyl	CS(=O)CCCc1ccc(C(F)(F)F)cc1	[CH2]CS(C)=O + [CH2]c1ccc(C(F)(F)F)cc1	324
formyl	CS(=O)CCCC=O	[CH2]CS(C)=O + [CH2]C=O	344
cyclopropyl	CS(=O)CCCC1CC1	[CH2]CS(C)=O + [CH2]C1CC1	357
methoxy	COCCCS(C)=O	[CH2]OC + [CH2]CS(C)=O	360
carboxy	CS(=O)CCCC(=O)O	[CH2]CS(C)=O + [CH2]C(=O)O	362
dihydroxyboryl	CS(=O)CCCB(O)O	[CH2]CS(C)=O + [CH2]B(O)O	369
H	CCCS(C)=O	[CH3] + [CH2]CS(C)=O	369
bromo	CS(=O)CCCBr	[CH2]CS(C)=O + [CH2]Br	372